A distorted molecule: calculated positions (Å), displacements from the relaxed shape (Å), forces (eV/Å, ±0.009) and work on the way back, half of force times distance (eV); atoms in the order of the SMILES, hydrogens last

**C[S@@](=O)[C@@H]1N[C@@H]1S(C)(=O)=O**

| atom | x (Å) | y (Å) | z (Å) | dx (Å) | dy (Å) | dz (Å) | Fx (eV/Å) | Fy (eV/Å) | Fz (eV/Å) | work (eV) |
| --- | --- | --- | --- | --- | --- | --- | --- | --- | --- | --- |
| C1 | 1.325 | -1.706 | 1.465 | 0.017 | -0.074 | -0.085 | -0.310 | 7.222 | 5.320 | 0.496 |
| S2 | -0.042 | -1.697 | 0.533 | 0.098 | -0.002 | 0.038 | -5.867 | -2.717 | -2.599 | 0.334 |
| O3 | -1.125 | -2.788 | 0.995 | -0.064 | -0.093 | -0.081 | 3.039 | 2.569 | -0.592 | 0.193 |
| C4 | -0.801 | -0.159 | 1.035 | -0.010 | -0.057 | 0.019 | 0.724 | 1.732 | -0.198 | 0.055 |
| N5 | -1.745 | 0.499 | 0.153 | 0.011 | 0.020 | 0.065 | 0.962 | -1.708 | -1.613 | 0.064 |
| C6 | -0.534 | 1.188 | 0.315 | -0.029 | 0.010 | -0.021 | 1.486 | -0.052 | 0.659 | 0.029 |
| S7 | 0.629 | 1.396 | -1.090 | -0.002 | 0.037 | -0.058 | -0.702 | -0.490 | 0.981 | 0.037 |
| C8 | -0.127 | 0.552 | -2.401 | 0.007 | 0.022 | -0.017 | -0.917 | 0.210 | -0.083 | 0.000 |
| O9 | 0.683 | 2.807 | -1.349 | 0.012 | 0.046 | -0.030 | 0.075 | -0.416 | 0.033 | 0.010 |
| O10 | 1.805 | 0.633 | -0.789 | -0.035 | -0.031 | -0.099 | 0.561 | 0.307 | 0.324 | 0.031 |
| H11 | 1.975 | -0.763 | 1.222 | 0.027 | 0.054 | 0.004 | -1.014 | -2.025 | 0.063 | 0.068 |
| H12 | 1.784 | -2.563 | 1.538 | -0.028 | 0.025 | 0.108 | 2.567 | -4.539 | -0.412 | 0.115 |
| H13 | 0.964 | -1.512 | 2.612 | -0.021 | -0.001 | 0.030 | 0.801 | -0.379 | -2.338 | 0.043 |
| H14 | -0.954 | -0.104 | 2.104 | 0.047 | -0.027 | 0.023 | -0.058 | 0.010 | 0.163 | 0.000 |
| H15 | -2.501 | 0.948 | 0.561 | 0.029 | 0.032 | -0.014 | -1.673 | 0.586 | 1.110 | 0.023 |
| H16 | -0.473 | 2.095 | 0.926 | 0.020 | 0.009 | -0.002 | -0.081 | -0.307 | -0.097 | 0.002 |
| H17 | 0.607 | 0.669 | -3.185 | 0.040 | 0.008 | 0.022 | -0.179 | 0.105 | -0.524 | 0.009 |
| H18 | -1.109 | 1.010 | -2.566 | -0.025 | 0.004 | 0.035 | 0.421 | -0.042 | -0.430 | 0.013 |
| H19 | -0.268 | -0.497 | -2.172 | -0.006 | 0.024 | -0.026 | 0.165 | -0.068 | 0.234 | 0.004 |

Sum of the work: 1.525 eV. Energy above the relaxed shape: 1.574 eV